Tautomers, computed (isolated molecules, 298.15 K, ±1.5 kJ/mol)

| tautomer A | tautomer B | ΔH (A to B) (kJ/mol) | ΔG (A to B) (kJ/mol) |
| --- | --- | --- | --- |
| C=C1NC=C(SC)N1 | CSc1c[nH]c(C)n1 | -110 | -113 |
| CSc1cnc(C)[nH]1 | CSc1c[nH]c(C)n1 | -7 | -9 |
| CSc1ncc(N)[nH]1 | CSc1nc(N)c[nH]1 | -9 | -7 |
| CSC1=NCC(O)=N1 | CSc1nc(O)c[nH]1 | -10 | -12 |
| CSC1=NCC(=O)N1 | CSc1nc(O)c[nH]1 | 35 | 35 |
| CSC1=NC(=O)CN1 | CSc1nc(O)c[nH]1 | 18 | 18 |
| CSc1ncc(O)[nH]1 | CSc1nc(O)c[nH]1 | -20 | -19 |
| Cc1cnc(Br)[nH]1 | Cc1c[nH]c(Br)n1 | -2 | -2 |
| C=C1NC=C(C)N1 | Cc1c[nH]c(C)n1 | -113 | -116 |
| Cc1cnc(C)[nH]1 | Cc1c[nH]c(C)n1 | -3 | -3 |
| Cc1cnc(CO)[nH]1 | Cc1c[nH]c(CO)n1 | -2 | -2 |
| Cc1cnc(F)[nH]1 | Cc1c[nH]c(F)n1 | -3 | -3 |
| Cc1cnc(N)[nH]1 | Cc1c[nH]c(N)n1 | -3 | -3 |
| Cc1c[nH]c(=N)[nH]1 | Cc1c[nH]c(N)n1 | -42 | -39 |